**Calculated geometry and vibrations of CSc1nnc(Br)c(O[C@@H](NO)c2ccccc2Br)n1, C11H10Br2N4O2S (gas phase, Å, at the energy minimum)**

30
CSc1nnc(Br)c(O[C@@H](NO)c2ccccc2Br)n1 C11H10Br2N4O2S
C -3.3491 2.9353 -2.4129
S -2.7871 2.0395 -0.9586
C -1.8026 0.8076 -1.6980
N -1.6653 0.7826 -3.0132
N -0.8892 -0.1911 -3.5334
C -0.3180 -1.0471 -2.7365
Br 0.7623 -2.3778 -3.4954
C -0.4940 -0.9799 -1.3281
O 0.1140 -1.8812 -0.5721
C -0.0152 -1.7083 0.8487
N 0.2847 -2.9999 1.4100
O 1.6986 -3.2088 1.3784
C 0.8621 -0.5708 1.3150
C 1.9930 -0.1886 0.5948
C 2.8016 0.8507 1.0327
C 2.4910 1.5265 2.2072
C 1.3768 1.1545 2.9477
C 0.5805 0.1108 2.4955
Br -0.9176 -0.3762 3.5524
N -1.2405 -0.0438 -0.8111
H -3.9843 3.7325 -2.0342
H -3.9172 2.2814 -3.0664
H -2.5059 3.3518 -2.9539
H -1.0567 -1.5022 1.0899
H 0.0564 -2.9575 2.3983
H 1.7806 -3.9587 0.7848
H 2.2348 -0.7194 -0.3150
H 3.6727 1.1310 0.4585
H 3.1119 2.3410 2.5511
H 1.1216 1.6661 3.8638

Frequencies (harmonic, cm-1): 19, 19, 30, 64, 68, 76, 95, 99, 118, 148, 162, 177, 194, 223, 260, 274, 279, 302, 318, 341, 353, 379, 426, 447, 452, 489, 507, 569, 595, 650, 662, 684, 704, 735, 742, 763, 770, 790, 853, 876, 903, 956, 972, 985, 998, 1004, 1021, 1044, 1047, 1065, 1091, 1127, 1140, 1150, 1178, 1223, 1263, 1301, 1307, 1320, 1364, 1368, 1374, 1380, 1438, 1466, 1475, 1480, 1494, 1509, 1546, 1576, 1620, 1642, 3064, 3105, 3162, 3171, 3190, 3199, 3209, 3216, 3496, 3832
Zero-point energy: 130.3 kcal/mol
Entropy at 298.15 K (vibrations below 60 cm^-1 counted as 60): 617.2 J/(mol K)
Rotational constants (GHz): 0.249, 0.147, 0.112